# Interaction energies, calculated (gas phase, molecules kept rigid in the shapes that they have in contact, zero with the same shapes far apart, ±0.4 kJ/mol)

## NC(=S)NCF and Nc1ccccc1, S···H

distance (Å): interaction energy (kJ/mol)
2.23: -27.2
2.43: -40.9
2.63: -44.2
2.83: -42.2
3.03: -37.7
3.33: -29.9
3.63: -22.8
4.13: -14.1
4.63: -8.9
5.63: -3.8
6.63: -1.9
8.63: -0.7

## OC1=NOCC1 and C#C, H···C

1.85: -12.4
2.05: -21.9
2.25: -24.1
2.45: -22.8
2.65: -20.1
2.95: -15.5
3.25: -11.5
3.75: -6.8
4.25: -4.0
5.25: -1.5
6.25: -0.6
8.25: -0.1